Reaction enthalpies from bond strengths, calculated (isolated molecules, 298.15 K, bond dissociation enthalpies in kcal/mol, ±0.6 kcal/mol)

C=CC(OC(=O)CC(C)(C)C)c1ccc(Cl)cc1 + [H][H] -> CC(C)C + C=CC(OC(C)=O)c1ccc(Cl)cc1: ΔH -7.1 kcal/mol
  broken: C-C in C=CC(OC(=O)CC(C)(C)C)c1ccc(Cl)cc1 84.2, H-H in [H][H] 104.1
  formed: C-H in CC(C)C 96.8, C-H in C=CC(OC(C)=O)c1ccc(Cl)cc1 98.6

C=CC(OC(=O)CC(C)=O)C1CCC1 + Cl -> CCl + C=CC(OC(=O)CC=O)C1CCC1: ΔH 15.4 kcal/mol
  broken: C-C in C=CC(OC(=O)CC(C)=O)C1CCC1 85.5, Cl-H in Cl 103.0
  formed: C-Cl in CCl 83.6, C-H in C=CC(OC(=O)CC=O)C1CCC1 89.5